Computed geometry (gas phase, Å, at the energy minimum)

18
C4H11NO2
O -1.140 -0.914 0.622
H 0.127 -0.968 -1.666
C -1.211 1.125 -0.629
C 0.679 -0.521 -0.838
C -0.334 0.116 0.103
H -1.722 0.641 -1.458
H 1.300 0.275 -1.257
H 1.039 1.399 0.942
C 1.551 -1.576 -0.174
H 0.939 -2.377 0.234
H 0.593 0.163 1.913
H 2.244 -2.006 -0.895
N 0.251 0.836 1.241
H 2.144 -1.152 0.637
H -1.938 -0.485 0.953
H -0.592 1.940 -1.019
O -2.206 1.612 0.251
H -1.724 1.893 1.039

Structure: CC[C@](N)(O)CO

32
C15H14O3
H 4.260 1.203 1.618
C 1.251 -0.334 1.431
H -0.352 -2.347 -2.814
C 1.444 -1.313 2.404
O 0.537 -0.984 -1.528
C -3.663 0.697 -1.215
C 3.665 -0.477 2.812
C 2.648 -1.385 3.092
H -4.706 2.238 -2.282
H -0.717 3.171 -0.986
C -2.488 0.317 -0.566
O -0.239 0.970 0.124
H 1.106 -1.493 -3.391
H 4.600 -0.529 3.351
C -0.007 -1.410 -0.392
C -3.791 1.956 -1.781
H -2.421 -0.671 -0.137
C -0.053 -0.312 0.670
C 3.472 0.497 1.840
C -2.726 2.852 -1.698
H -0.870 -0.573 1.345
O -0.383 -2.536 -0.185
C -1.434 1.222 -0.491
H -2.811 3.836 -2.135
H 1.244 -2.817 -2.199
H -4.480 -0.009 -1.272
H 2.116 1.323 0.387
H 2.791 -2.144 3.848
C 2.270 0.569 1.144
H 0.653 -2.022 2.613
C 0.638 -1.986 -2.548
C -1.553 2.490 -1.059

Structure: COC(=O)[C@H](Oc1ccccc1)c1ccccc1

25
C7H14N2O2
H 2.885 -2.804 0.610
C 1.389 -1.545 1.401
H 1.783 0.519 1.773
H -2.662 0.289 0.109
H -3.019 0.605 -1.602
H -0.087 -1.517 -1.782
H -2.251 1.855 -0.623
C 0.343 2.126 -0.395
N -0.996 0.278 -1.213
H -1.802 -1.375 -2.190
H -1.315 -1.699 -0.512
C 0.953 -0.190 1.860
C 0.038 0.628 -0.242
O 0.671 2.833 0.518
N -0.239 0.252 1.126
H 0.672 -0.239 2.913
H -0.165 1.819 -2.139
C 2.602 -1.808 0.917
H 3.348 -1.028 0.828
H -0.623 1.052 1.613
C -2.305 0.781 -0.801
H 0.650 -2.335 1.476
H 0.943 0.103 -0.561
O 0.239 2.563 -1.654
C -1.053 -1.161 -1.430

Structure: C=CCN[C@H](C(=O)O)N(C)C